Bond strengths of CS(=O)(=O)C(NC(=O)c1ccccc1)C1CC1 (calculated, isolated molecules, 298.15 K, ±0.6 kcal/mol):

{"bond": "C-S", "radicals_formed": "C[S](=O)=O + O=C(N[CH]C1CC1)c1ccccc1", "bond_dissociation_enthalpy_kcal_per_mol": 65.7}
{"bond": "C-S", "radicals_formed": "methyl radical ([CH3]) + O=C(NC(C1CC1)[S](=O)=O)c1ccccc1", "bond_dissociation_enthalpy_kcal_per_mol": 71.1}
{"bond": "C-H", "radicals_formed": "CS(=O)(=O)[C](NC(=O)c1ccccc1)C1CC1 + hydrogen atom ([H])", "bond_dissociation_enthalpy_kcal_per_mol": 92.5}
{"bond": "C-C", "radicals_formed": "CS(=O)(=O)[CH]NC(=O)c1ccccc1 + [CH]1CC1", "bond_dissociation_enthalpy_kcal_per_mol": 92.9}
{"bond": "C-N", "radicals_formed": "CS(=O)(=O)[CH]C1CC1 + [NH]C(=O)c1ccccc1", "bond_dissociation_enthalpy_kcal_per_mol": 93.6}
{"bond": "C-N", "radicals_formed": "CS(=O)(=O)C([NH])C1CC1 + O=[C]c1ccccc1", "bond_dissociation_enthalpy_kcal_per_mol": 96.3}
{"bond": "C-C", "radicals_formed": "CS(=O)(=O)C(N[C]=O)C1CC1 + phenyl radical ([c]1ccccc1)", "bond_dissociation_enthalpy_kcal_per_mol": 103.0}
{"bond": "C-H", "radicals_formed": "[CH2]S(=O)(=O)C(NC(=O)c1ccccc1)C1CC1 + hydrogen atom ([H])", "bond_dissociation_enthalpy_kcal_per_mol": 104.2}
{"bond": "C-H", "radicals_formed": "CS(=O)(=O)C(NC(=O)c1ccccc1)[C]1CC1 + hydrogen atom ([H])", "bond_dissociation_enthalpy_kcal_per_mol": 106.6}
{"bond": "N-H", "radicals_formed": "CS(=O)(=O)C([N]C(=O)c1ccccc1)C1CC1 + hydrogen atom ([H])", "bond_dissociation_enthalpy_kcal_per_mol": 107.4}
{"bond": "C-H", "radicals_formed": "CS(=O)(=O)C(NC(=O)c1ccccc1)C1[CH]C1 + hydrogen atom ([H])", "bond_dissociation_enthalpy_kcal_per_mol": 109.6}
{"bond": "C-H", "radicals_formed": "CS(=O)(=O)C(NC(=O)c1c[c]ccc1)C1CC1 + hydrogen atom ([H])", "bond_dissociation_enthalpy_kcal_per_mol": 113.0}
{"bond": "C-H", "radicals_formed": "CS(=O)(=O)C(NC(=O)c1cc[c]cc1)C1CC1 + hydrogen atom ([H])", "bond_dissociation_enthalpy_kcal_per_mol": 113.0}
{"bond": "C-H", "radicals_formed": "CS(=O)(=O)C(NC(=O)c1[c]cccc1)C1CC1 + hydrogen atom ([H])", "bond_dissociation_enthalpy_kcal_per_mol": 113.3}